## Calculated conformers (isolated molecules, atoms numbered as in the SMILES, hydrogens last, machine-learned potential, ±0.1 kcal/mol)

### Cc1ccc(/C=C\[C@H]2C[C@@H]2OC(F)(F)F)cc1

conformer: shape | relative energy (kcal/mol)
1: C4-C5-C6-C7 -32°; C6-C7-C8-C9 -117°; C9-C10-O11-C12 89°; C10-O11-C12-F13 178° | 0.00
2: C4-C5-C6-C7 -146°; C6-C7-C8-C9 45°; C9-C10-O11-C12 -155°; C10-O11-C12-F13 -57° | 0.29
3: C4-C5-C6-C7 34°; C6-C7-C8-C9 47°; C9-C10-O11-C12 87°; C10-O11-C12-F13 -64° | 0.56

### CC(=O)[C@]1(Br)CCC[C@H](N)[C@H]1C

1: C1-C2-C4-Br5 37°; C8-C9-N10-H23 52°; C2 on C4 equatorial; Br5 on C4 axial; N10 on C9 equatorial; C12 on C11 equatorial | 0.00
2: C1-C2-C4-Br5 37°; C8-C9-N10-H23 175°; C2 on C4 equatorial; Br5 on C4 axial; N10 on C9 equatorial; C12 on C11 equatorial | 0.12
3: C1-C2-C4-Br5 57°; C8-C9-N10-H23 169°; C2 on C4 equatorial; Br5 on C4 axial; N10 on C9 equatorial; C12 on C11 equatorial | 0.62
4: C1-C2-C4-Br5 90°; C8-C9-N10-H23 -172°; C2 on C4 axial; Br5 on C4 equatorial; N10 on C9 axial; C12 on C11 axial | 1.35

### CC(=O)[C@]1(Br)CCC[C@@H](N)[C@H]1C

1: C1-C2-C4-Br5 -74°; C8-C9-N10-H23 -65°; C2 on C4 axial; Br5 on C4 equatorial; N10 on C9 equatorial; C12 on C11 axial | 0.00
2: C1-C2-C4-Br5 76°; C8-C9-N10-H23 -175°; C2 on C4 axial; Br5 on C4 equatorial; N10 on C9 equatorial; C12 on C11 axial | 0.32
3: C1-C2-C4-Br5 39°; C8-C9-N10-H23 72°; C2 on C4 equatorial; Br5 on C4 axial; N10 on C9 axial; C12 on C11 equatorial | 1.10
4: C1-C2-C4-Br5 -5°; C8-C9-N10-H23 59°; C2 on C4 equatorial; Br5 on C4 axial; N10 on C9 axial; C12 on C11 equatorial | 1.64